# Proton affinities (calculated, gas phase, 298.15 K, ±0.4 kcal/mol)

## Sc1ccc2c(n1)NCC2

ion formed,atom,proton affinity (kcal/mol)
Sc1ccc2c([nH+]1)NCC2,N,227.1
Sc1ccc2c(n1)[NH2+]CC2,N,215.5
[SH2+]c1ccc2c(n1)NCC2,S,196.6

## Sc1ccnnn1

ion formed,atom,proton affinity (kcal/mol)
Sc1ccn[nH+]n1,N,211.1
Sc1cc[nH+]nn1,N,210.9
Sc1ccnn[nH+]1,N,206.4
[SH2+]c1ccnnn1,S,168.9

## Sc1cn[nH]c1

ion formed,atom,proton affinity (kcal/mol)
Sc1c[nH][nH+]c1,N,210.3

## Sc1cn[nH]n1

ion formed,atom,proton affinity (kcal/mol)
Sc1cn[nH][nH+]1,N,198.7
Sc1c[nH+][nH]n1,N,197.3
[SH2+]c1cn[nH]n1,S,179.1

## Sc1cnncn1

ion formed,atom,proton affinity (kcal/mol)
Sc1cn[nH+]cn1,N,213.8
Sc1c[nH+]ncn1,N,207.7
Sc1cnnc[nH+]1,N,198.7
[SH2+]c1cnncn1,S,167.8

## Sc1nc[nH]n1

ion formed,atom,proton affinity (kcal/mol)
Sc1n[nH]c[nH+]1,N,212.6
Sc1nc[nH][nH+]1,N,204.2
[SH2+]c1nc[nH]n1,S,181.2